# Enthalpies of isomers of C14H18N2O (computed, isolated molecules, 298.15 K, ±1.1 kJ/mol)

isomer: ΔH relative to the lowest isomer listed (kJ/mol)
O=C(c1ncccn1)C1C[C@@H]2CCCC[C@H]2C1: 0.0
O=C(c1ncccn1)[C@H]1C[C@H]2CCCC[C@H]2C1: 3.3
O=C(c1ncccn1)[C@@H]1C[C@H]2CCCC[C@H]2C1: 3.7